Conformers of C=Cc1nnc(NN)s1, computed (isolated molecules, atoms numbered as in the SMILES, hydrogens last, ±0.1 kcal/mol)

conformer,shape,ΔE (kcal/mol)
1,C1-C2-C3-N4 180°; N5-C6-N7-N8 -13°; C6-N7-N8-H14 85°,0.00
2,C1-C2-C3-N4 -178°; N5-C6-N7-N8 -156°; C6-N7-N8-H14 -146°,0.76
3,C1-C2-C3-N4 179°; N5-C6-N7-N8 155°; C6-N7-N8-H14 84°,1.29
4,C1-C2-C3-N4 -4°; N5-C6-N7-N8 -13°; C6-N7-N8-H14 85°,1.68